## Enthalpies of isomers of C16H14N2 (calculated, isolated molecules, 298.15 K, ±0.3 kcal/mol)

{"isomer": "Cc1cccc(/C=C/c2cc3cccnc3[nH]2)c1", "delta_h_relative_to_the_lowest_isomer_listed_kcal_per_mol": 0.0}
{"isomer": "Cc1cccc(/C=C\\c2cc3cccnc3[nH]2)c1", "delta_h_relative_to_the_lowest_isomer_listed_kcal_per_mol": 1.9}